Relaxed molecules: calculated positions (Å); atoms in no particular order

O1: at (-3.312, -0.895, 1.323)
C2: at (1.579, 0.445, -0.777)
C3: at (0.562, -0.288, -0.180)
N4: at (-2.508, -0.184, 0.809)
H5: at (1.884, -1.308, 1.123)
O6: at (-1.743, -0.880, -0.200)
H7: at (-0.303, 2.041, -3.085)
H8: at (0.182, -1.396, 2.921)
C9: at (1.284, 1.298, -1.834)
C10: at (0.802, -1.213, 0.978)
N11: at (0.081, -0.740, 2.158)
H12: at (0.458, 0.146, 2.471)
H13: at (2.056, 1.881, -2.313)
C14: at (-0.714, -0.102, -0.713)
N15: at (-1.028, 0.690, -1.715)
H16: at (0.414, -2.202, 0.733)
O17: at (-2.253, 0.972, 0.980)
C18: at (-0.031, 1.389, -2.266)
H19: at (2.594, 0.345, -0.415)

Bonds of each atom but hydrogen, with their lengths:
O1: N4 1.190
C2: C3 1.389, C9 1.390, H19 1.082
C3: C2 1.389, C10 1.501, C14 1.395
N4: O1 1.190, O6 1.445, O17 1.196
O6: N4 1.445, C14 1.388
C9: C2 1.390, H13 1.079, C18 1.387
C10: C3 1.501, H5 1.096, N11 1.461, H16 1.090
N11: H8 1.011, C10 1.461, H12 1.012
C14: C3 1.395, O6 1.388, N15 1.315
N15: C14 1.315, C18 1.336
O17: N4 1.196
C18: H7 1.082, C9 1.387, N15 1.336

Double bond: N4=O17
Aromatic bonds: C2:C3, C2:C9, C3:C14, C9:C18, C14:N15, N15:C18

SMILES: NCc1cccnc1O[N+](=O)[O-]

Atoms in the order of the SMILES: N11, C10, C3, C2, C9, C18, N15, C14, O6, N4, O17, O1


H1: at (1.104, 0.616, -2.183)
H2: at (0.802, -2.150, 1.264)
H3: at (2.701, 0.870, 1.099)
C4: at (0.718, 1.008, -1.243)
C5: at (0.600, -0.090, -0.220)
H6: at (-0.636, -2.710, 0.382)
H7: at (-0.396, 0.486, 3.068)
C8: at (-0.583, 0.183, 2.040)
H9: at (-0.953, -0.843, 2.042)
C10: at (1.820, 0.770, 1.718)
C11: at (0.669, 0.308, 1.224)
C12: at (0.400, -2.385, 0.277)
H13: at (-1.125, 0.166, -3.337)
H14: at (-1.659, -0.434, -1.739)
H15: at (1.905, 1.052, 2.757)
C16: at (-1.657, 0.414, -2.420)
S17: at (-0.866, 1.818, -1.639)
O18: at (-1.585, 2.054, -0.362)
H19: at (1.354, 1.815, -0.882)
N20: at (0.461, -1.278, -0.663)
H21: at (0.958, -3.217, -0.147)
H22: at (-1.360, 0.815, 1.610)
H23: at (-2.671, 0.735, -2.648)

Bonds of each atom but hydrogen, with their lengths:
C4: H1 1.089, C5 1.505, S17 1.823, H19 1.089
C5: C4 1.505, C11 1.499, N20 1.276
C8: H7 1.088, H9 1.091, C11 1.500, H22 1.090
C10: H3 1.081, C11 1.335, H15 1.080
C11: C5 1.499, C8 1.500, C10 1.335
C12: H2 1.091, H6 1.091, N20 1.454, H21 1.088
C16: H13 1.089, H14 1.088, S17 1.791, H23 1.088
S17: C4 1.823, C16 1.791, O18 1.484
O18: S17 1.484
N20: C5 1.276, C12 1.454

Double bonds: C5=N20, C10=C11, S17=O18

SMILES: C=C(C)/C(C[S@@](C)=O)=N\C

Atoms in the order of the SMILES: C10, C11, C8, C5, C4, S17, C16, O18, N20, C12


H1: at (2.351, -1.223, -2.902)
C2: at (-0.621, -0.723, 0.904)
H3: at (0.066, -1.473, 0.512)
N4: at (-0.030, -0.137, 2.093)
H5: at (0.848, 0.315, 1.873)
H6: at (-0.633, 0.579, 2.475)
H7: at (-1.531, -1.245, 1.197)
C8: at (1.738, -0.609, -2.290)
C9: at (0.232, 0.934, -0.775)
C10: at (-0.991, 0.264, -0.223)
C11: at (1.064, 0.119, -1.599)
H12: at (-1.487, -0.291, -1.022)
H13: at (-1.668, 1.025, 0.161)
S14: at (0.662, 2.463, -0.406)

Bonds of each atom but hydrogen, with their lengths:
C2: H3 1.090, N4 1.451, H7 1.089, C10 1.543
N4: C2 1.451, H5 1.012, H6 1.011
C8: H1 1.062, C11 1.209
C9: C10 1.500, C11 1.427, S14 1.631
C10: C2 1.543, C9 1.500, H12 1.092, H13 1.089
C11: C8 1.209, C9 1.427
S14: C9 1.631

Double bond: C9=S14
Triple bond: C8#C11

SMILES: C#CC(=S)CCN

Atoms in the order of the SMILES: C8, C11, C9, S14, C10, C2, N4


H1: at (0.488, -2.497, -1.308)
C2: at (-0.241, -0.205, -0.166)
H3: at (0.625, 1.636, -0.020)
C4: at (-0.598, 1.355, 1.642)
C5: at (0.234, -1.704, -2.004)
H6: at (0.908, -1.749, -2.855)
H7: at (-0.893, 2.395, 1.755)
N8: at (0.407, -0.421, -1.348)
O9: at (-0.828, -1.073, 0.448)
N10: at (-0.183, 1.114, 0.279)
H11: at (-0.790, -1.860, -2.342)
H12: at (-1.456, 0.720, 1.847)
C13: at (0.455, 1.057, 2.630)
N14: at (1.310, 0.855, 3.380)
H15: at (0.559, 0.378, -1.936)

Bonds of each atom but hydrogen, with their lengths:
C2: N8 1.365, O9 1.214, N10 1.393
C4: H7 1.087, N10 1.445, H12 1.087, C13 1.474
C5: H1 1.085, H6 1.087, N8 1.451, H11 1.090
N8: C2 1.365, C5 1.451, H15 1.004
O9: C2 1.214
N10: C2 1.393, H3 1.007, C4 1.445
C13: C4 1.474, N14 1.155
N14: C13 1.155

Double bond: C2=O9
Triple bond: C13#N14

SMILES: CNC(=O)NCC#N

Atoms in the order of the SMILES: C5, N8, C2, O9, N10, C4, C13, N14